# Conformers, calculated (isolated molecules, atoms numbered as in the SMILES, hydrogens last, ±0.1 kcal/mol)

## N#Cc1ccc(CC(=O)C[C@@H](O)CO)cc1

{"conformer": "1", "shape": "C5-C6-C7-C8 113°; C6-C7-C8-O9 98°; C7-C8-C10-C11 167°; C8-C10-C11-O12 59°; C10-C11-O12-H24 -58°; hydrogen bond O12-H···O9 2.03 Å", "delta_e_kcal_per_mol": 0.00}
{"conformer": "2", "shape": "C5-C6-C7-C8 -64°; C6-C7-C8-O9 97°; C7-C8-C10-C11 168°; C8-C10-C11-O12 62°; C10-C11-O12-H24 -66°; hydrogen bond O12-H···O9 2.11 Å; hydrogen bond O14-H···O12 2.26 Å", "delta_e_kcal_per_mol": 0.60}
{"conformer": "3", "shape": "C5-C6-C7-C8 -74°; C6-C7-C8-O9 5°; C7-C8-C10-C11 176°; C8-C10-C11-O12 58°; C10-C11-O12-H24 -61°; hydrogen bond O12-H···O9 2.05 Å", "delta_e_kcal_per_mol": 0.85}
{"conformer": "4", "shape": "C5-C6-C7-C8 69°; C6-C7-C8-O9 -95°; C7-C8-C10-C11 -175°; C8-C10-C11-O12 59°; C10-C11-O12-H24 -69°; hydrogen bond O12-H···O9 2.16 Å; hydrogen bond O14-H···O12 2.26 Å", "delta_e_kcal_per_mol": 0.86}
{"conformer": "5", "shape": "C5-C6-C7-C8 88°; C6-C7-C8-O9 4°; C7-C8-C10-C11 110°; C8-C10-C11-O12 -50°; C10-C11-O12-H24 105°; hydrogen bond O12-H···O14 2.08 Å; hydrogen bond O14-H···O9 1.92 Å", "delta_e_kcal_per_mol": 1.92}

## N#Cc1ccc(CC(=O)C[C@@H](O)[SiH3])cc1

{"conformer": "1", "shape": "C5-C6-C7-C8 -66°; C6-C7-C8-O9 98°; C7-C8-C10-C11 172°; C8-C10-C11-O12 62°; C10-C11-O12-H23 -65°; hydrogen bond O12-H···O9 2.13 Å", "delta_e_kcal_per_mol": 0.00}
{"conformer": "2", "shape": "C5-C6-C7-C8 83°; C6-C7-C8-O9 -4°; C7-C8-C10-C11 177°; C8-C10-C11-O12 62°; C10-C11-O12-H23 -66°; hydrogen bond O12-H···O9 2.14 Å", "delta_e_kcal_per_mol": 0.72}
{"conformer": "3", "shape": "C5-C6-C7-C8 106°; C6-C7-C8-O9 15°; C7-C8-C10-C11 -178°; C8-C10-C11-O12 -68°; C10-C11-O12-H23 73°", "delta_e_kcal_per_mol": 1.76}
{"conformer": "4", "shape": "C5-C6-C7-C8 111°; C6-C7-C8-O9 119°; C7-C8-C10-C11 -169°; C8-C10-C11-O12 -62°; C10-C11-O12-H23 63°; hydrogen bond O12-H···O9 2.11 Å", "delta_e_kcal_per_mol": 1.84}

## NC(=O)[C@@H](O)CC(=O)CBr

{"conformer": "1", "shape": "H11-N1-C2-O3 5°; N1-C2-C4-O5 30°; C2-C4-O5-H14 76°; C2-C4-C6-C7 -56°; C4-C6-C7-O8 -42°; hydrogen bond O5-H···O8 2.03 Å", "delta_e_kcal_per_mol": 0.00}
{"conformer": "2", "shape": "H11-N1-C2-O3 178°; N1-C2-C4-O5 9°; C2-C4-O5-H14 -175°; C2-C4-C6-C7 175°; C4-C6-C7-O8 13°; hydrogen bond O5-H···O8 2.07 Å", "delta_e_kcal_per_mol": 1.23}
{"conformer": "3", "shape": "H11-N1-C2-O3 6°; N1-C2-C4-O5 28°; C2-C4-O5-H14 77°; C2-C4-C6-C7 -57°; C4-C6-C7-O8 -42°; hydrogen bond O5-H···O8 2.01 Å", "delta_e_kcal_per_mol": 1.25}
{"conformer": "4", "shape": "H11-N1-C2-O3 -1°; N1-C2-C4-O5 172°; C2-C4-O5-H14 5°; C2-C4-C6-C7 85°; C4-C6-C7-O8 -14°; hydrogen bond N1-H···O8 2.01 Å; hydrogen bond O5-H···O3 1.93 Å", "delta_e_kcal_per_mol": 1.49}

## NC(=O)[C@@H](O)CC(=O)CC(F)F

{"conformer": "1", "shape": "H13-N1-C2-O3 170°; N1-C2-C4-O5 32°; C2-C4-O5-H16 73°; C2-C4-C6-C7 -56°; C4-C6-C7-O8 -34°; hydrogen bond O5-H···O8 2.03 Å", "delta_e_kcal_per_mol": 0.00}
{"conformer": "2", "shape": "H13-N1-C2-O3 179°; N1-C2-C4-O5 173°; C2-C4-O5-H16 4°; C2-C4-C6-C7 84°; C4-C6-C7-O8 -12°; hydrogen bond N1-H···O8 2.02 Å; hydrogen bond O5-H···O3 1.93 Å", "delta_e_kcal_per_mol": 0.22}
{"conformer": "3", "shape": "H13-N1-C2-O3 5°; N1-C2-C4-O5 26°; C2-C4-O5-H16 78°; C2-C4-C6-C7 -58°; C4-C6-C7-O8 -44°; hydrogen bond O5-H···O8 2.00 Å", "delta_e_kcal_per_mol": 0.25}
{"conformer": "4", "shape": "H13-N1-C2-O3 171°; N1-C2-C4-O5 28°; C2-C4-O5-H16 76°; C2-C4-C6-C7 -58°; C4-C6-C7-O8 -42°; hydrogen bond O5-H···O8 2.01 Å", "delta_e_kcal_per_mol": 0.26}

## NC(=O)[C@@H](O)CC(=O)C[N+](=O)[O-]

{"conformer": "1", "shape": "H13-N1-C2-O3 4°; N1-C2-C4-O5 33°; C2-C4-O5-H16 75°; C2-C4-C6-C7 -55°; C4-C6-C7-O8 -43°; hydrogen bond O5-H···O8 2.06 Å", "delta_e_kcal_per_mol": 0.00}
{"conformer": "2", "shape": "H13-N1-C2-O3 5°; N1-C2-C4-O5 34°; C2-C4-O5-H16 75°; C2-C4-C6-C7 -55°; C4-C6-C7-O8 -42°; hydrogen bond O5-H···O8 2.07 Å", "delta_e_kcal_per_mol": 0.01}
{"conformer": "3", "shape": "H13-N1-C2-O3 178°; N1-C2-C4-O5 172°; C2-C4-O5-H16 5°; C2-C4-C6-C7 83°; C4-C6-C7-O8 -10°; hydrogen bond N1-H···O8 2.04 Å; hydrogen bond O5-H···O3 1.93 Å", "delta_e_kcal_per_mol": 1.40}
{"conformer": "4", "shape": "H13-N1-C2-O3 8°; N1-C2-C4-O5 32°; C2-C4-O5-H16 67°; C2-C4-C6-C7 -72°; C4-C6-C7-O8 -106°; hydrogen bond O5-H···O11 2.12 Å", "delta_e_kcal_per_mol": 2.29}

## NC(=O)[C@@H](O)CC(=O)Cc1ccc(F)cc1

{"conformer": "1", "shape": "H17-N1-C2-O3 171°; N1-C2-C4-O5 28°; C2-C4-O5-H20 77°; C2-C4-C6-C7 -58°; C4-C6-C7-O8 -39°; hydrogen bond O5-H···O8 1.98 Å", "delta_e_kcal_per_mol": 0.00}
{"conformer": "2", "shape": "H17-N1-C2-O3 180°; N1-C2-C4-O5 5°; C2-C4-O5-H20 -177°; C2-C4-C6-C7 176°; C4-C6-C7-O8 12°; hydrogen bond O5-H···O8 2.04 Å", "delta_e_kcal_per_mol": 0.44}
{"conformer": "3", "shape": "H17-N1-C2-O3 173°; N1-C2-C4-O5 25°; C2-C4-O5-H20 71°; C2-C4-C6-C7 -63°; C4-C6-C7-O8 -15°; hydrogen bond O5-H···O8 2.01 Å", "delta_e_kcal_per_mol": 0.46}
{"conformer": "4", "shape": "H17-N1-C2-O3 1°; N1-C2-C4-O5 7°; C2-C4-O5-H20 -175°; C2-C4-C6-C7 174°; C4-C6-C7-O8 12°; hydrogen bond O5-H···O8 2.07 Å", "delta_e_kcal_per_mol": 0.57}
{"conformer": "5", "shape": "H17-N1-C2-O3 178°; N1-C2-C4-O5 172°; C2-C4-O5-H20 5°; C2-C4-C6-C7 79°; C4-C6-C7-O8 3°; hydrogen bond N1-H···O8 2.04 Å; hydrogen bond O5-H···O3 1.94 Å", "delta_e_kcal_per_mol": 0.71}